Vibrations of CO[C@@H]1Cc2cnncc2[C@@H](CCO)[C@@]1(S)C=O, C12H16N2O3S (calculated, gas phase, harmonic)

Frequencies (harmonic, cm-1): 42, 44, 59, 85, 91, 100, 122, 143, 174, 183, 209, 229, 233, 264, 273, 292, 306, 322, 325, 365, 383, 407, 435, 453, 468, 549, 579, 583, 666, 687, 746, 768, 802, 828, 864, 894, 915, 922, 944, 966, 974, 1012, 1017, 1037, 1079, 1085, 1092, 1109, 1136, 1154, 1168, 1186, 1192, 1216, 1223, 1224, 1238, 1256, 1266, 1274, 1300, 1319, 1336, 1356, 1362, 1382, 1396, 1409, 1414, 1454, 1473, 1481, 1482, 1484, 1504, 1516, 1531, 1616, 1627, 1765, 2696, 2947, 3010, 3022, 3025, 3046, 3047, 3055, 3069, 3080, 3090, 3108, 3146, 3167, 3169, 3859
Zero-point energy: 170.7 kcal/mol
Entropy at 298.15 K (vibrations below 60 cm^-1 counted as 60): 568.3 J/(mol K)
Rotational constants (GHz): 0.473, 0.361, 0.256